Isomers (computed, isolated molecules, 298.15 K)

C6H10N2O2 (±0.2 kcal/mol):

isomer: ΔH relative to the lowest isomer listed (kcal/mol)
- C/N=C(/C[N+](=O)[O-])C1CC1: 0.0
- C/N=C(\C[N+](=O)[O-])C1CC1: 0.3

C5H10N2O (±0.18 kcal/mol):

- CN(C)[C@H]1N[C@@H]1C=O: 0.0
- CN(C)[C@H]1N[C@H]1C=O: 1.6

C7H9FO (±0.4 kcal/mol):

- O=C1C=CC[C@H](CF)C1: 0.0
- CCc1ccc(CF)o1: 7.1
- CC(=O)C[C@H]1C=C(F)C1: 25.6
- C#CC[C@H](CF)CC=O: 38.9
- C#CC[C@H](O)/C=C/CF: 50.3